## Electron affinities of radicals, computed (isolated molecules, 298.15 K, ±2 kJ/mol)

radical: anion; electron affinity (kJ/mol)
- CC#CCNC(=O)[CH]O: CC#CCNC(=O)[CH-]O; 109
- C=CCNC(=O)[CH]OC: C=CCNC(=O)[CH-]OC; 115
- C=CCNC(=O)[CH]CC: C=CCNC(=O)[CH-]CC; 144
- C=CCNC(=O)[CH]F: C=CCNC(=O)[CH-]F; 146
- CC(=O)CC(=O)NC[NH]: CC(=O)CC(=O)NC[NH-]; 151
- [CH2]C(=O)NCC#CC: [CH2-]C(=O)NCC#CC; 153
- C=C[CH]C(=O)NCC=C: C=C[CH-]C(=O)NCC=C; 164
- C=CCNC(=O)[CH]Cl: C=CCNC(=O)[CH-]Cl; 174
- C=CCNC(=O)[CH]SC: C=CCNC(=O)[CH-]SC; 176
- CC#C[CH]C(=O)NCF: CC#C[CH-]C(=O)NCF; 192
- [CH2]C(=O)CC(=O)NCN: [CH2-]C(=O)CC(=O)NCN; 250
- CC#CCNC(=O)C[O]: CC#CCNC(=O)C[O-]; 251
- C=CCNC(=O)[CH]C#N: C=CCNC(=O)[CH-]C#N; 261
- C=CC[N]C(=O)CCC: C=CC[N-]C(=O)CCC; 269
- CC#CC[N]C(C)=O: CC#CC[N-]C(C)=O; 270
- CC(=O)[CH]C(=O)NCN: CC(=O)[CH-]C(=O)NCN; 279
- C=CCNC(=O)[CH]C=O: C=CCNC(=O)[CH-]C=O; 281
- C=CC[N]C(=O)CC=C: C=CC[N-]C(=O)CC=C; 282
- C=CC[N]C(=O)COC: C=CC[N-]C(=O)COC; 285
- C=CC[N]C(=O)CSC: C=CC[N-]C(=O)CSC; 286
- C=CC[N]C(=O)CF: C=CC[N-]C(=O)CF; 298
- C=CC[N]C(=O)CCl: C=CC[N-]C(=O)CCl; 301
- CC(=O)CC(=O)[N]CN: CC(=O)CC(=O)[N-]CN; 304
- CC#CCC(=O)[N]CF: CC#CCC(=O)[N-]CF; 304
- CC#CC[N]C(=O)CO: CC#CC[N-]C(=O)CO; 312
- C=CC[N]C(=O)CC=O: C=CC[N-]C(=O)CC=O; 315
- C=CC[N]C(=O)CC#N: C=CC[N-]C(=O)CC#N; 327